Reaction enthalpies from bond strengths (calculated, gas phase, 298.15 K, bond dissociation enthalpies in kJ/mol, ±2 kJ/mol):

ClCCc1ccco1 + ClCl -> ClCc1ccco1 + ClCCl: ΔH -59.3 kJ/mol
  broken: C-C in ClCCc1ccco1 307.0, Cl-Cl in ClCl 242.0
  formed: C-Cl in ClCc1ccco1 278.5, C-Cl in ClCCl 329.8